# Conformers of O=C[C@H]1CCC[C@H](C(=O)O)C1, computed (isolated molecules, atoms numbered as in the SMILES, hydrogens last, ±0.004 eV)

| conformer | shape | ΔE (eV) |
| --- | --- | --- |
| 1 | O1-C2-C3-C4 -127°; C6-C7-C8-O9 -108°; C7-C8-O10-H21 -178°; C2 on C3 axial; C8 on C7 equatorial | 0.000 |
| 2 | O1-C2-C3-C4 7°; C6-C7-C8-O9 -107°; C7-C8-O10-H21 -178°; C2 on C3 axial; C8 on C7 equatorial | 0.013 |
| 3 | O1-C2-C3-C4 -119°; C6-C7-C8-O9 7°; C7-C8-O10-H21 -178°; C2 on C3 equatorial; C8 on C7 axial | 0.015 |
| 4 | O1-C2-C3-C4 7°; C6-C7-C8-O9 -13°; C7-C8-O10-H21 179°; C2 on C3 axial; C8 on C7 equatorial | 0.025 |
| 5 | O1-C2-C3-C4 -1°; C6-C7-C8-O9 11°; C7-C8-O10-H21 -178°; C2 on C3 equatorial; C8 on C7 axial | 0.027 |